**Enthalpies of homolysis of C=CC=C(C)F (calculated, gas phase, 298.15 K, ±1.8 kJ/mol)**

bond: radicals formed; enthalpy of homolysis (kJ/mol)
C-C: [CH]=C (vinyl radical) + [CH]=C(C)F; 499.0
C-C: C=CC=[C]F + [CH3] (methyl radical); 451.2
C-F: C=CC=[C]C + [F] (fluorine atom); 523.0
C-H: [CH]=CC=C(C)F + [H] (hydrogen atom); 471.0
C-H: C=[C]C=C(C)F + [H] (hydrogen atom); 429.2
C-H: C=C[C]=C(C)F + [H] (hydrogen atom); 444.6
C-H: [CH2]C(F)=CC=C + [H] (hydrogen atom); 349.5